Bond strengths (computed, gas phase, 298.15 K, some bonds left out, ±0.6 kcal/mol)

COc1ccc(C2C=CC=CC=C2)cc1

bond	radicals formed	bond dissociation enthalpy (kcal/mol)
C-O	[CH3] + [O]c1ccc(C2C=CC=CC=C2)cc1	64.1
C-O	C[O] + [c]1ccc(C2C=CC=CC=C2)cc1	105.7
C-C	COc1cc[c]cc1 + [CH]1C=CC=CC=C1	77.6
C-H	[CH2]Oc1ccc(C2C=CC=CC=C2)cc1 + [H]	101.5
C-H	COc1[c]cc(C2C=CC=CC=C2)cc1 + [H]	112.5
C-H	COc1c[c]c(C2C=CC=CC=C2)cc1 + [H]	112.6
C-H	COc1ccc([C]2C=CC=CC=C2)cc1 + [H]	71.6
C-H	COc1ccc(C2[C]=CC=CC=C2)cc1 + [H]	109.8
C-H	COc1ccc(C2C=[C]C=CC=C2)cc1 + [H]	107.2
C-H	COc1ccc(C2C=C[C]=CC=C2)cc1 + [H]	108.2

CS(=O)(=O)C1C=CC=CC=C1

bond	radicals formed	bond dissociation enthalpy (kcal/mol)
C-S	C[S](=O)=O + [CH]1C=CC=CC=C1	44.8
C-H	[CH2]S(=O)(=O)C1C=CC=CC=C1 + [H]	104.3
C-H	CS(=O)(=O)[C]1C=CC=CC=C1 + [H]	72.9
C-H	CS(=O)(=O)C1[C]=CC=CC=C1 + [H]	109.1
C-H	CS(=O)(=O)C1C=[C]C=CC=C1 + [H]	107.6
C-H	CS(=O)(=O)C1C=C[C]=CC=C1 + [H]	108.1